Calculated conformers (gas phase, atoms numbered as in the SMILES, hydrogens last, machine-learned potential, ±0.1 kcal/mol):

C[Si](C)(C)[C@H]1C[C@@H]1Oc1ccccc1

conformer	shape	energy above the lowest (kcal/mol)
1	C1-Si2-C5-C6 -50°; C6-C7-O8-C9 -154°; C7-O8-C9-C10 2°	0.00
2	C1-Si2-C5-C6 73°; C6-C7-O8-C9 -150°; C7-O8-C9-C10 -4°	0.01
3	C1-Si2-C5-C6 -35°; C6-C7-O8-C9 -151°; C7-O8-C9-C10 2°	0.02
4	C1-Si2-C5-C6 -150°; C6-C7-O8-C9 85°; C7-O8-C9-C10 176°	0.49

C[Si](C)(C)[C@H]1C[C@@H]1c1ccc(C#N)cc1

conformer	shape	energy above the lowest (kcal/mol)
1	C1-Si2-C5-C6 -150°; C6-C7-C8-C9 -32°	0.00
2	C1-Si2-C5-C6 -148°; C6-C7-C8-C9 -154°	1.29

C[Si](C)(C)[C@H]1C[C@@H]1c1ccc(Cl)cc1

conformer	shape	energy above the lowest (kcal/mol)
1	C1-Si2-C5-C6 -29°; C6-C7-C8-C9 148°	0.00
2	C1-Si2-C5-C6 -33°; C6-C7-C8-C9 -126°	1.00

Cc1ccc([C@H]2C[C@@H]2B(O)O)cc1

conformer	shape	energy above the lowest (kcal/mol)
1	C4-C5-C6-C7 147°; C7-C8-B9-O10 -30°; C8-B9-O10-H23 -179°; C8-B9-O11-H24 0°	0.00
2	C4-C5-C6-C7 -123°; C7-C8-B9-O10 -33°; C8-B9-O10-H23 -179°; C8-B9-O11-H24 0°	1.10
3	C4-C5-C6-C7 -139°; C7-C8-B9-O10 149°; C8-B9-O10-H23 180°; C8-B9-O11-H24 2°	2.14

Cc1ccc([C@H]2C[C@H]2C(C)C)cc1

conformer	shape	energy above the lowest (kcal/mol)
1	C4-C5-C6-C7 -171°; C7-C8-C9-C10 -81°	0.00
2	C4-C5-C6-C7 39°; C7-C8-C9-C10 -111°	2.62
3	C4-C5-C6-C7 -156°; C7-C8-C9-C10 158°	3.20

Cc1ccc([C@H]2C[C@@H]2C(C)C)cc1

conformer	shape	energy above the lowest (kcal/mol)
1	C4-C5-C6-C7 148°; C7-C8-C9-C10 84°	0.00
2	C4-C5-C6-C7 -33°; C7-C8-C9-C10 91°	1.66
3	C4-C5-C6-C7 -127°; C7-C8-C9-C10 -26°	2.38